# Computed acidities of C=Cc1cc(OC(C)=O)c(CO)o1 (isolated molecules, 298.15 K, ±0.6 kcal/mol)

ion formed: atom; deprotonation enthalpy (kcal/mol)
- C=Cc1cc(OC([CH2-])=O)c(CO)o1: C; 353.0